# Bond dissociation enthalpy by substituent (computed, isolated molecules, 298.15 K, ±2 kJ/mol)

| substituent | molecule | product | bond dissociation enthalpy (kJ/mol) |
| --- | --- | --- | --- |
| dimethylamino | C=Cc1cccc(C(=O)CN(C)C)c1 | C=Cc1c[c]ccc1 + CN(C)C[C]=O | 402.8 |
| tert-butyl | C=Cc1cccc(C(=O)CC(C)(C)C)c1 | C=Cc1c[c]ccc1 + CC(C)(C)C[C]=O | 404.0 |
| bromo | C=Cc1cccc(C(=O)CBr)c1 | C=Cc1c[c]ccc1 + O=[C]CBr | 407.0 |
| chloro | C=Cc1cccc(C(=O)CCl)c1 | C=Cc1c[c]ccc1 + O=[C]CCl | 407.7 |
| amino | C=Cc1cccc(C(=O)CN)c1 | C=Cc1c[c]ccc1 + NC[C]=O | 407.8 |
| isopropyl | C=Cc1cccc(C(=O)CC(C)C)c1 | C=Cc1c[c]ccc1 + CC(C)C[C]=O | 408.8 |
| vinyl | C=CCC(=O)c1cccc(C=C)c1 | C=CC[C]=O + C=Cc1c[c]ccc1 | 408.9 |
| H | C=Cc1cccc(C(C)=O)c1 | C=Cc1c[c]ccc1 + C[C]=O | 409.0 |
| mercapto | C=Cc1cccc(C(=O)CS)c1 | C=Cc1c[c]ccc1 + O=[C]CS | 409.5 |
| trifluoromethyl | C=Cc1cccc(C(=O)CC(F)(F)F)c1 | C=Cc1c[c]ccc1 + O=[C]CC(F)(F)F | 410.9 |
| methylthio | C=Cc1cccc(C(=O)CSC)c1 | C=Cc1c[c]ccc1 + CSC[C]=O | 411.9 |
| benzyl | C=Cc1cccc(C(=O)CCc2ccccc2)c1 | C=Cc1c[c]ccc1 + O=[C]CCc1ccccc1 | 412.7 |
| phenyl | C=Cc1cccc(C(=O)Cc2ccccc2)c1 | C=Cc1c[c]ccc1 + O=[C]Cc1ccccc1 | 413.3 |
| ethynyl | C#CCC(=O)c1cccc(C=C)c1 | C#CC[C]=O + C=Cc1c[c]ccc1 | 413.9 |
| hydroxymethyl | C=Cc1cccc(C(=O)CCO)c1 | C=Cc1c[c]ccc1 + O=[C]CCO | 415.1 |
| carboxy | C=Cc1cccc(C(=O)CC(=O)O)c1 | C=Cc1c[c]ccc1 + O=[C]CC(=O)O | 416.0 |
| carbamoyl | C=Cc1cccc(C(=O)CC(N)=O)c1 | C=Cc1c[c]ccc1 + NC(=O)C[C]=O | 417.8 |
| cyano | C=Cc1cccc(C(=O)CC#N)c1 | C=Cc1c[c]ccc1 + N#CC[C]=O | 419.0 |
| hydroxy | C=Cc1cccc(C(=O)CO)c1 | C=Cc1c[c]ccc1 + O=[C]CO | 422.0 |
| acetamido | C=Cc1cccc(C(=O)CNC(C)=O)c1 | C=Cc1c[c]ccc1 + CC(=O)NC[C]=O | 422.6 |

| substituent | molecule | product | bond dissociation enthalpy (kJ/mol) |
| --- | --- | --- | --- |
| allyl | C=CCCCCSC | C=CCC[CH]CSC + [H] | 405.3 |
| hydroxymethyl | CSCCCCO | CSC[CH]CCO + [H] | 405.5 |
| carboxymethyl | CSCCCCC(=O)O | CSC[CH]CCC(=O)O + [H] | 406.4 |
| H | CCCSC | C[CH]CSC + [H] | 406.8 |
| dimethylamino | CSCCCN(C)C | CSC[CH]CN(C)C + [H] | 407.2 |
| methyl | CCCCSC | CC[CH]CSC + [H] | 407.8 |
| cyclopropyl | CSCCCC1CC1 | CSC[CH]CC1CC1 + [H] | 408.0 |
| methylsulfonyl | CSCCCS(C)(=O)=O | CSC[CH]CS(C)(=O)=O + [H] | 408.3 |
| propargyl | C#CCCCCSC | C#CCC[CH]CSC + [H] | 408.8 |
| formyl | CSCCCC=O | CSC[CH]CC=O + [H] | 409.1 |
| acetoxy | CSCCCOC(C)=O | CSC[CH]COC(C)=O + [H] | 409.1 |
| phenyl | CSCCCc1ccccc1 | CSC[CH]Cc1ccccc1 + [H] | 409.4 |
| hydroxy | CSCCCO | CSC[CH]CO + [H] | 410.1 |
| 2-hydroxyethyl | CSCCCCCO | CSC[CH]CCCO + [H] | 410.1 |
| acetyl | CSCCCC(C)=O | CSC[CH]CC(C)=O + [H] | 411.0 |
| carboxy | CSCCCC(=O)O | CSC[CH]CC(=O)O + [H] | 411.8 |
| methoxycarbonyl | COC(=O)CCCSC | COC(=O)C[CH]CSC + [H] | 412.0 |
| carbamoyl | CSCCCC(N)=O | CSC[CH]CC(N)=O + [H] | 412.1 |
| methoxy | COCCCSC | COC[CH]CSC + [H] | 413.8 |
| fluoro | CSCCCF | CSC[CH]CF + [H] | 414.2 |

| substituent | molecule | product | bond dissociation enthalpy (kJ/mol) |
| --- | --- | --- | --- |
| dimethylamino | CN(C)c1ccc(P(C)C)cc1 | CN(C)c1c[c]c(P(C)C)cc1 + [H] | 464.2 |
| H | CP(C)c1ccccc1 | CP(C)c1[c]cccc1 + [H] | 465.7 |
| 2-thienyl | CP(C)c1ccc(-c2cccs2)cc1 | CP(C)c1[c]cc(-c2cccs2)cc1 + [H] | 466.2 |
| acetyl | CC(=O)c1ccc(P(C)C)cc1 | CC(=O)c1c[c]c(P(C)C)cc1 + [H] | 466.4 |
| methoxycarbonyl | COC(=O)c1ccc(P(C)C)cc1 | COC(=O)c1c[c]c(P(C)C)cc1 + [H] | 467.2 |
| cyano | CP(C)c1ccc(C#N)cc1 | CP(C)c1[c]cc(C#N)cc1 + [H] | 468.4 |